**Electron affinities of radicals, computed (isolated molecules, 298.15 K, machine-learned potential, ±3 kJ/mol)**

| radical | anion | electron affinity (kJ/mol) |
| --- | --- | --- |
| CC1CCC2(C(F)F)C3=C(C=N[N]3)C2(C#Cc2ncccn2)C1 | CC1CCC2(C(F)F)c3[n-]ncc3C2(C#Cc2ncccn2)C1 | 333.7 |
| [C]#Cc1cc(C(F)(F)F)on1 | [C-]#Cc1cc(C(F)(F)F)on1 | 379.9 |